Computed enthalpies of isomers (gas phase, 298.15 K):

C5H9NO2 (±0.8 kJ/mol):

isomer,enthalpy above the lowest of these (kJ/mol)
CC(=O)C/C=N\CO,7.3
CC(=O)C/C=N/CO,0.0

C18H28N2OS2 (±4 kJ/mol):

isomer,enthalpy above the lowest of these (kJ/mol)
CN(C)c1cccc(N[C@@]2(CSC3CCSCC3)CCOC2)c1,15.0
O[C@@H](c1cncs1)[C@@H]1CCCCC[C@H]2SCC[C@H]3NCCC[C@]321,0.0